# Geometry and vibrations, calculated (gas phase, Å, at the energy minimum)

## Cc1ccc(-c2ncccc2-c2ccco2)cc1, C16H13NO

31
Cc1ccc(-c2ncccc2-c2ccco2)cc1
C -0.7154 -0.3145 2.9080
C -1.5893 2.7798 -2.6489
C 0.1244 -0.4824 -2.0741
N -1.4687 2.4069 -0.2871
H -2.4415 4.0168 -1.1064
C -0.9024 1.6012 -2.8820
H -1.9197 3.4051 -3.4651
H 1.7707 0.5127 0.0852
C -1.1640 0.3165 1.7538
C 0.6287 -0.6489 3.0684
O 0.7500 -0.5993 -3.2853
H -2.2055 0.5861 1.6465
H -1.4193 -0.5499 3.6961
C -1.8737 3.1241 -1.3346
H 0.3433 -1.9277 4.7725
H 2.5643 -0.5723 2.1459
C 1.5144 -0.3317 2.0381
C 0.1520 -1.6813 -1.4271
C 1.0694 0.2836 0.8762
H 1.4006 -0.5535 5.0701
C 1.1170 -1.3027 4.3298
H 1.0493 -3.6306 -2.1058
H 1.9900 -1.9236 4.1366
H -0.6970 1.2673 -3.8886
C 0.8396 -2.5916 -2.2870
H -0.2670 -1.8872 -0.4588
C -0.7629 1.2897 -0.5053
C -0.4928 0.8136 -1.8036
C -0.2780 0.6065 0.7184
C 1.1783 -1.8836 -3.3913
H 1.7051 -2.1289 -4.2946

Harmonic vibrations (cm^-1): 23, 34, 45, 64, 91, 106, 144, 185, 246, 258, 309, 334, 359, 403, 414, 454, 511, 546, 573, 583, 606, 647, 657, 689, 732, 748, 762, 789, 816, 824, 836, 844, 854, 887, 901, 919, 965, 967, 986, 999, 1009, 1026, 1035, 1048, 1056, 1064, 1101, 1109, 1129, 1144, 1191, 1201, 1224, 1243, 1257, 1264, 1303, 1314, 1330, 1339, 1412, 1417, 1433, 1470, 1477, 1497, 1500, 1540, 1558, 1604, 1613, 1621, 1642, 1664, 3038, 3105, 3127, 3171, 3172, 3175, 3190, 3198, 3200, 3215, 3259, 3271, 3290
Zero-point energy: 6.717 eV
Entropy at 298.15 K (vibrations below 60 cm^-1 counted as 60): 512.6 J/(mol K)
Rotational constants (GHz): 0.603, 0.345, 0.235

## Cc1ccc(-c2ncccc2N(C)C)cc1, C14H16N2

32
Cc1ccc(-c2ncccc2N(C)C)cc1
C -2.5621 -1.6144 -2.0322
C -0.5237 -0.3341 0.6734
H 1.9241 2.0873 -0.9248
C -1.1488 0.3549 2.9073
C 0.9460 1.7165 -1.2286
H 1.5379 -0.8820 0.4414
C -0.9340 -0.6395 -0.7212
H 2.1280 -0.7277 -3.1730
N -2.1278 -1.2310 -0.8306
N 1.0849 0.3489 -1.7165
H 1.5982 0.8795 -3.7204
H -3.5305 -2.0963 -2.0569
H 1.2776 -0.2487 5.1513
H -0.3439 0.3838 5.4458
C -1.4864 0.1037 1.5834
H -0.0228 -0.6011 -3.9882
H -1.9108 0.6976 3.5959
C -0.1361 -0.3457 -1.8552
H 0.5460 2.3784 -2.0081
H -2.5042 0.2315 1.2437
C -1.8226 -1.4363 -3.1876
H -2.1961 -1.7812 -4.1410
C 0.1527 0.1609 3.3667
C 0.7811 -0.5359 1.1294
H 0.9360 1.4570 4.8906
C 1.9706 0.3028 -2.8616
C -0.6005 -0.7829 -3.0946
H 0.2860 1.7507 -0.3677
H 2.9298 0.7253 -2.5680
H 2.1200 -0.4757 2.7963
C 0.5244 0.4513 4.7930
C 1.1070 -0.2976 2.4580

Harmonic vibrations (cm^-1): 28, 47, 62, 88, 103, 128, 176, 197, 238, 282, 294, 322, 330, 364, 365, 407, 413, 464, 542, 545, 559, 586, 592, 649, 679, 728, 783, 790, 817, 829, 845, 854, 939, 968, 970, 985, 988, 1008, 1035, 1053, 1064, 1079, 1091, 1122, 1131, 1136, 1180, 1182, 1202, 1216, 1243, 1267, 1273, 1311, 1322, 1340, 1361, 1416, 1433, 1446, 1468, 1474, 1488, 1493, 1496, 1501, 1506, 1509, 1530, 1555, 1605, 1619, 1626, 1662, 2956, 2972, 3036, 3081, 3086, 3102, 3126, 3130, 3153, 3170, 3171, 3175, 3200, 3204, 3211, 3217
Zero-point energy: 7.339 eV
Entropy at 298.15 K (vibrations below 60 cm^-1 counted as 60): 506.0 J/(mol K)
Rotational constants (GHz): 0.986, 0.358, 0.283

## Cc1ccc(-c2ncccc2[N+](=O)[O-])cc1, C12H10N2O2

26
Cc1ccc(-c2ncccc2[N+](=O)[O-])cc1
C -2.2309 -2.1710 1.8804
H 2.4287 2.9216 -3.1686
O -3.0513 0.5118 2.0458
H 3.2944 3.2770 -1.6797
C 1.5739 -0.1843 -0.4180
C -0.7655 -3.5080 0.5722
C 2.3028 3.1388 -2.1072
H -0.3424 2.9871 -1.4773
O -0.9474 0.9057 2.4226
H -0.4054 -4.4708 0.2344
C -0.4912 -1.2210 0.4783
C -1.8440 -3.4268 1.4454
N -0.1212 -2.4484 0.0867
C 0.2067 -0.0873 -0.1601
H 1.7576 4.0764 -2.0208
H 3.3102 0.7822 -1.2081
C -0.4760 1.0626 -0.5528
C -1.5211 -1.0789 1.4144
C 2.2456 0.8629 -1.0303
N -1.8623 0.2214 1.9971
H -2.3504 -4.3179 1.7830
H 2.1010 -1.0818 -0.1285
H -3.0427 -2.0232 2.5772
H -1.5428 1.1491 -0.3900
C 1.5717 2.0216 -1.4194
C 0.2018 2.1015 -1.1766

Harmonic vibrations (cm^-1): 6, 48, 55, 64, 99, 141, 170, 222, 279, 281, 346, 366, 399, 413, 438, 519, 553, 580, 598, 647, 659, 724, 745, 753, 780, 822, 829, 845, 854, 870, 970, 972, 988, 1000, 1010, 1035, 1056, 1064, 1073, 1118, 1136, 1168, 1206, 1244, 1254, 1262, 1317, 1332, 1345, 1397, 1418, 1436, 1469, 1484, 1496, 1501, 1559, 1585, 1606, 1624, 1642, 1664, 3040, 3107, 3131, 3170, 3175, 3182, 3187, 3207, 3211, 3224
Zero-point energy: 5.404 eV
Entropy at 298.15 K (vibrations below 60 cm^-1 counted as 60): 488.5 J/(mol K)
Rotational constants (GHz): 1.034, 0.369, 0.291